Calculated effects of one substituent (gas phase, 298.15 K, from a machine-learned potential, ±0.02 eV)

Bond dissociation enthalpy

substituent,molecule,product,bond dissociation enthalpy (eV)
methyl,C=Cc1csc(C)n1,C=Cc1[c]sc(C)n1 + [H],5.133
cyclopropyl,C=Cc1csc(C2CC2)n1,C=Cc1[c]sc(C2CC2)n1 + [H],5.141
acetoxy,C=Cc1csc(OC(C)=O)n1,C=Cc1[c]sc(OC(C)=O)n1 + [H],5.134
methoxy,C=Cc1csc(OC)n1,C=Cc1[c]sc(OC)n1 + [H],5.143
benzyl,C=Cc1csc(Cc2ccccc2)n1,C=Cc1[c]sc(Cc2ccccc2)n1 + [H],5.129
methylsulfonyl,C=Cc1csc(S(C)(=O)=O)n1,C=Cc1[c]sc(S(C)(=O)=O)n1 + [H],5.145
methylthio,C=Cc1csc(SC)n1,C=Cc1[c]sc(SC)n1 + [H],5.140
isopropyl,C=Cc1csc(C(C)C)n1,C=Cc1[c]sc(C(C)C)n1 + [H],5.136
carbamoyl,C=Cc1csc(C(N)=O)n1,C=Cc1[c]sc(C(N)=O)n1 + [H],5.145
acetyl,C=Cc1csc(C(C)=O)n1,C=Cc1[c]sc(C(C)=O)n1 + [H],5.133
H,C=Cc1cscn1,C=Cc1[c]scn1 + [H],5.152
nitro,C=Cc1csc([N+](=O)[O-])n1,C=Cc1[c]sc([N+](=O)[O-])n1 + [H],5.135
vinyl,C=Cc1csc(C=C)n1,C=Cc1[c]sc(C=C)n1 + [H],5.131
bromo,C=Cc1csc(Br)n1,C=Cc1[c]sc(Br)n1 + [H],5.134
phenyl,C=Cc1csc(-c2ccccc2)n1,C=Cc1[c]sc(-c2ccccc2)n1 + [H],5.138
aminomethyl,C=Cc1csc(CN)n1,C=Cc1[c]sc(CN)n1 + [H],5.121
fluoro,C=Cc1csc(F)n1,C=Cc1[c]sc(F)n1 + [H],5.151
tert-butyl,C=Cc1csc(C(C)(C)C)n1,C=Cc1[c]sc(C(C)(C)C)n1 + [H],5.125
methoxycarbonyl,C=Cc1csc(C(=O)OC)n1,C=Cc1[c]sc(C(=O)OC)n1 + [H],5.135
ethyl,C=Cc1csc(CC)n1,C=Cc1[c]sc(CC)n1 + [H],5.136
hydroxymethyl,C=Cc1csc(CO)n1,C=Cc1[c]sc(CO)n1 + [H],5.148
formyl,C=Cc1csc(C=O)n1,C=Cc1[c]sc(C=O)n1 + [H],5.132
carboxy,C=Cc1csc(C(=O)O)n1,C=Cc1[c]sc(C(=O)O)n1 + [H],5.155
chloro,C=Cc1csc(Cl)n1,C=Cc1[c]sc(Cl)n1 + [H],5.137
hydroxy,C=Cc1csc(O)n1,C=Cc1[c]sc(O)n1 + [H],5.152
amino,C=Cc1csc(N)n1,C=Cc1[c]sc(N)n1 + [H],5.148
acetamido,C=Cc1csc(NC(C)=O)n1,C=Cc1[c]sc(NC(C)=O)n1 + [H],5.138
cyano,C=Cc1csc(C#N)n1,C=Cc1[c]sc(C#N)n1 + [H],5.155
dimethylamino,C=Cc1csc(N(C)C)n1,C=Cc1[c]sc(N(C)C)n1 + [H],5.127
mercapto,C=Cc1csc(S)n1,C=Cc1[c]sc(S)n1 + [H],5.147
ethynyl,C#Cc1nc(C=C)cs1,C#Cc1nc(C=C)[c]s1 + [H],5.131
trifluoromethyl,C=Cc1csc(C(F)(F)F)n1,C=Cc1[c]sc(C(F)(F)F)n1 + [H],5.155

Proton affinity

substituent,molecule,product,proton affinity (eV)
bromo,Cc1cc(Br)n[nH]1,Cc1cc(Br)[nH+][nH]1,9.281
nitro,Cc1cc([N+](=O)[O-])n[nH]1,Cc1cc([N+](=O)[O-])[nH+][nH]1,8.797
ethynyl,C#Cc1cc(C)[nH]n1,C#Cc1cc(C)[nH][nH+]1,9.439
isopropyl,Cc1cc(C(C)C)n[nH]1,Cc1cc(C(C)C)[nH+][nH]1,9.744
carboxy,Cc1cc(C(=O)O)n[nH]1,Cc1cc(C(=O)O)[nH+][nH]1,9.276
acetoxy,CC(=O)Oc1cc(C)[nH]n1,CC(=O)Oc1cc(C)[nH][nH+]1,9.677
carbamoyl,Cc1cc(C(N)=O)n[nH]1,Cc1cc(C(N)=O)[nH+][nH]1,9.338
trifluoromethyl,Cc1cc(C(F)(F)F)n[nH]1,Cc1cc(C(F)(F)F)[nH+][nH]1,9.005
tert-butyl,Cc1cc(C(C)(C)C)n[nH]1,Cc1cc(C(C)(C)C)[nH+][nH]1,9.802
methylsulfonyl,Cc1cc(S(C)(=O)=O)n[nH]1,Cc1cc(S(C)(=O)=O)[nH+][nH]1,9.124
acetyl,CC(=O)c1cc(C)[nH]n1,CC(=O)c1cc(C)[nH][nH+]1,9.356
vinyl,C=Cc1cc(C)[nH]n1,C=Cc1cc(C)[nH][nH+]1,9.598
methoxy,COc1cc(C)[nH]n1,COc1cc(C)[nH][nH+]1,9.635
hydroxy,Cc1cc(O)n[nH]1,Cc1cc(O)[nH+][nH]1,9.460
fluoro,Cc1cc(F)n[nH]1,Cc1cc(F)[nH+][nH]1,9.118
cyclopropyl,Cc1cc(C2CC2)n[nH]1,Cc1cc(C2CC2)[nH+][nH]1,9.770
chloro,Cc1cc(Cl)n[nH]1,Cc1cc(Cl)[nH+][nH]1,9.238
mercapto,Cc1cc(S)n[nH]1,Cc1cc(S)[nH+][nH]1,9.442
ethyl,CCc1cc(C)[nH]n1,CCc1cc(C)[nH][nH+]1,9.712
acetamido,CC(=O)Nc1cc(C)[nH]n1,CC(=O)Nc1cc(C)[nH][nH+]1,9.858
hydroxymethyl,Cc1cc(CO)n[nH]1,Cc1cc(CO)[nH+][nH]1,9.726
aminomethyl,Cc1cc(CN)n[nH]1,Cc1cc(CN)[nH+][nH]1,9.917
dimethylamino,Cc1cc(N(C)C)n[nH]1,Cc1cc(N(C)C)[nH+][nH]1,9.993
cyano,Cc1cc(C#N)n[nH]1,Cc1cc(C#N)[nH+][nH]1,8.814
formyl,Cc1cc(C=O)n[nH]1,Cc1cc(C=O)[nH+][nH]1,9.164
methylthio,CSc1cc(C)[nH]n1,CSc1cc(C)[nH][nH+]1,9.604
methoxycarbonyl,COC(=O)c1cc(C)[nH]n1,COC(=O)c1cc(C)[nH][nH+]1,9.466
phenyl,Cc1cc(-c2ccccc2)n[nH]1,Cc1cc(-c2ccccc2)[nH+][nH]1,9.682
H,Cc1ccn[nH]1,Cc1cc[nH+][nH]1,9.480
benzyl,Cc1cc(Cc2ccccc2)n[nH]1,Cc1cc(Cc2ccccc2)[nH+][nH]1,9.858

substituent,molecule,product,proton affinity (eV)
isopropyl,C=CC(N=C=O)C(C)C,C=CC([NH+]=C=O)C(C)C,8.372
cyano,C=CC(C#N)N=C=O,C=CC(C#N)[NH+]=C=O,7.691
fluoromethyl,C=CC(CF)N=C=O,C=CC(CF)[NH+]=C=O,8.180
2-hydroxyethyl,C=CC(CCO)N=C=O,C=CC(CCO)[NH+]=C=O,8.853
propynyl,C=CC(C#CC)N=C=O,C=CC(C#CC)[NH+]=C=O,8.394
H,C=CCN=C=O,C=CC[NH+]=C=O,8.194
carboxymethyl,C=CC(CC(=O)O)N=C=O,C=CC(CC(=O)O)[NH+]=C=O,8.656
silyl,C=CC([SiH3])N=C=O,C=CC([SiH3])[NH+]=C=O,8.209
methoxy,C=CC(N=C=O)OC,C=CC([NH+]=C=O)OC,8.304
2-furyl,C=CC(N=C=O)c1ccco1,C=CC([NH+]=C=O)c1ccco1,8.404
cyanomethyl,C=CC(CC#N)N=C=O,C=CC(CC#N)[NH+]=C=O,7.974
cyclopropyl,C=CC(N=C=O)C1CC1,C=CC([NH+]=C=O)C1CC1,8.422
cyclobutyl,C=CC(N=C=O)C1CCC1,C=CC([NH+]=C=O)C1CCC1,8.381
fluoro,C=CC(F)N=C=O,C=CC(F)[NH+]=C=O,7.882
allyl,C=CCC(C=C)N=C=O,C=CCC(C=C)[NH+]=C=O,8.398
acetoxy,C=CC(N=C=O)OC(C)=O,C=CC([NH+]=C=O)OC(C)=O,8.323
tert-butyl,C=CC(N=C=O)C(C)(C)C,C=CC([NH+]=C=O)C(C)(C)C,8.428
propargyl,C#CCC(C=C)N=C=O,C#CCC(C=C)[NH+]=C=O,8.327
ethynyl,C#CC(C=C)N=C=O,C#CC(C=C)[NH+]=C=O,8.167
isopropenyl,C=CC(N=C=O)C(=C)C,C=CC([NH+]=C=O)C(=C)C,8.347
phenyl,C=CC(N=C=O)c1ccccc1,C=CC([NH+]=C=O)c1ccccc1,8.405
ethyl,C=CC(CC)N=C=O,C=CC(CC)[NH+]=C=O,8.358
4-fluorophenyl,C=CC(N=C=O)c1ccc(F)cc1,C=CC([NH+]=C=O)c1ccc(F)cc1,8.329
formyl,C=CC(C=O)N=C=O,C=CC(C=O)[NH+]=C=O,8.457
dihydroxyboryl,C=CC(N=C=O)B(O)O,C=CC([NH+]=C=O)B(O)O,8.490
trifluoromethoxy,C=CC(N=C=O)OC(F)(F)F,C=CC([NH+]=C=O)OC(F)(F)F,7.920
methoxymethyl,C=CC(COC)N=C=O,C=CC(COC)[NH+]=C=O,8.523
methylsulfonyl,C=CC(N=C=O)S(C)(=O)=O,C=CC([NH+]=C=O)S(C)(=O)=O,7.963
methyl,C=CC(C)N=C=O,C=CC(C)[NH+]=C=O,8.261
dimethylphosphino,C=CC(N=C=O)P(C)C,C=CC([NH+]=C=O)P(C)C,8.326
difluoromethyl,C=CC(N=C=O)C(F)F,C=CC([NH+]=C=O)C(F)F,8.016
4-cyanophenyl,C=CC(N=C=O)c1ccc(C#N)cc1,C=CC([NH+]=C=O)c1ccc(C#N)cc1,8.110
benzyl,C=CC(Cc1ccccc1)N=C=O,C=CC(Cc1ccccc1)[NH+]=C=O,8.477
4-methylphenyl,C=CC(N=C=O)c1ccc(C)cc1,C=CC([NH+]=C=O)c1ccc(C)cc1,8.498
4-pyridyl,C=CC(N=C=O)c1ccncc1,C=CC([NH+]=C=O)c1ccncc1,8.177
4-chlorophenyl,C=CC(N=C=O)c1ccc(Cl)cc1,C=CC([NH+]=C=O)c1ccc(Cl)cc1,8.321
trifluoromethyl,C=CC(N=C=O)C(F)(F)F,C=CC([NH+]=C=O)C(F)(F)F,7.825
acetyl,C=CC(N=C=O)C(C)=O,C=CC([NH+]=C=O)C(C)=O,8.413
chloromethyl,C=CC(CCl)N=C=O,C=CC(CCl)[NH+]=C=O,8.224
hydroxymethyl,C=CC(CO)N=C=O,C=CC(CO)[NH+]=C=O,8.468